Vibrations of N[C@@H]1C=C1C(F)(F)F, C4H4F3N, computed (gas phase, harmonic)

Harmonic vibrations (cm^-1): 43, 97, 145, 234, 301, 418, 449, 453, 526, 594, 647, 751, 791, 847, 884, 1004, 1041, 1080, 1184, 1203, 1222, 1247, 1305, 1440, 1655, 1807, 3136, 3276, 3508, 3599
Zero-point energy: 2.163 eV
Entropy at 298.15 K (vibrations below 60 cm^-1 counted as 60): 367.3 J/(mol K)
Rotational constants (GHz): 3.728, 1.369, 1.264